# Conformers, calculated (gas phase, atoms numbered as in the SMILES, hydrogens last, ±0.1 kcal/mol)

## Cc1cccc(C(=O)O[C@H](/C=N/O)c2nnn(CN)n2)c1NN

| conformer | shape | relative energy (kcal/mol) |
| --- | --- | --- |
| 1 | C5-C6-C7-O8 40°; C6-C7-O9-C10 -174°; C7-O9-C10-C11 -146°; O9-C10-C11-N12 117°; C11-N12-O13-H32 -179°; hydrogen bond N22-H···N20 2.28 Å | 0.00 |
| 2 | C5-C6-C7-O8 30°; C6-C7-O9-C10 -176°; C7-O9-C10-C11 -103°; O9-C10-C11-N12 124°; C11-N12-O13-H32 180° | 2.74 |
| 3 | C5-C6-C7-O8 -23°; C6-C7-O9-C10 170°; C7-O9-C10-C11 -81°; O9-C10-C11-N12 2°; C11-N12-O13-H32 -176° | 3.41 |
| 4 | C5-C6-C7-O8 172°; C6-C7-O9-C10 175°; C7-O9-C10-C11 -80°; O9-C10-C11-N12 3°; C11-N12-O13-H32 -178°; hydrogen bond N22-H···O8 1.90 Å | 3.44 |
| 5 | C5-C6-C7-O8 -9°; C6-C7-O9-C10 -178°; C7-O9-C10-C11 -171°; O9-C10-C11-N12 115°; C11-N12-O13-H32 -179° | 4.07 |

## Cc1cccc(C(=O)O[C@H](/C=N\O)c2nnn(CN)n2)c1NN

| conformer | shape | relative energy (kcal/mol) |
| --- | --- | --- |
| 1 | C5-C6-C7-O8 38°; C6-C7-O9-C10 -173°; C7-O9-C10-C11 -148°; O9-C10-C11-N12 144°; C11-N12-O13-H32 -180°; hydrogen bond N22-H···N20 2.28 Å | 0.00 |
| 2 | C5-C6-C7-O8 -21°; C6-C7-O9-C10 -179°; C7-O9-C10-C11 -74°; O9-C10-C11-N12 164°; C11-N12-O13-H32 -176° | 2.47 |
| 3 | C5-C6-C7-O8 175°; C6-C7-O9-C10 179°; C7-O9-C10-C11 -76°; O9-C10-C11-N12 169°; C11-N12-O13-H32 -179°; hydrogen bond N22-H···O8 1.88 Å | 3.39 |
| 4 | C5-C6-C7-O8 178°; C6-C7-O9-C10 180°; C7-O9-C10-C11 -70°; O9-C10-C11-N12 -60°; C11-N12-O13-H32 -180°; hydrogen bond N22-H···O8 1.88 Å | 3.45 |
| 5 | C5-C6-C7-O8 -172°; C6-C7-O9-C10 -178°; C7-O9-C10-C11 -171°; O9-C10-C11-N12 147°; C11-N12-O13-H32 -179°; hydrogen bond N22-H···O8 1.87 Å | 4.39 |

## O=[N+]([O-])[C@H](c1cnsn1)c1nc2cncnc2c2nn[nH]c12

| conformer | shape | relative energy (kcal/mol) |
| --- | --- | --- |
| 1 | O1-N2-C4-C5 -81°; N2-C4-C5-C6 125°; N2-C4-C10-N11 -113°; hydrogen bond N21-H···N9 2.27 Å | 0.00 |
| 2 | O1-N2-C4-C5 -148°; N2-C4-C5-C6 -65°; N2-C4-C10-N11 118°; hydrogen bond N21-H···O1 2.20 Å | 1.23 |

## FC(F)(F)OC[C@H](c1ccccc1)C1CCNCC1

| conformer | shape | relative energy (kcal/mol) |
| --- | --- | --- |
| 1 | F1-C2-O5-C6 178°; C2-O5-C6-C7 173°; O5-C6-C7-C8 74°; C6-C7-C8-C9 -70°; C6-C7-C14-C15 -174°; C7 on C14 equatorial | 0.00 |
| 2 | F1-C2-O5-C6 -59°; C2-O5-C6-C7 -178°; O5-C6-C7-C8 -174°; C6-C7-C8-C9 -50°; C6-C7-C14-C15 59°; C7 on C14 equatorial | 0.91 |
| 3 | F1-C2-O5-C6 61°; C2-O5-C6-C7 -175°; O5-C6-C7-C8 -154°; C6-C7-C8-C9 116°; C6-C7-C14-C15 -178°; C7 on C14 equatorial | 1.37 |
| 4 | F1-C2-O5-C6 -179°; C2-O5-C6-C7 -178°; O5-C6-C7-C8 -163°; C6-C7-C8-C9 -38°; C6-C7-C14-C15 -72°; C7 on C14 equatorial | 2.75 |
| 5 | F1-C2-O5-C6 178°; C2-O5-C6-C7 173°; O5-C6-C7-C8 -61°; C6-C7-C8-C9 115°; C6-C7-C14-C15 -61°; C7 on C14 axial | 2.77 |

## C=C[C@H]1CC[C@H]2CN(/C=N/c3ccccn3)CC[C@H]21

| conformer | shape | relative energy (kcal/mol) |
| --- | --- | --- |
| 1 | C1-C2-C3-C4 125°; C7-N8-C9-N10 166°; C9-N10-C11-C12 -177° | 0.00 |
| 2 | C1-C2-C3-C4 125°; C7-N8-C9-N10 -2°; C9-N10-C11-C12 -167° | 0.11 |
| 3 | C1-C2-C3-C4 122°; C7-N8-C9-N10 -4°; C9-N10-C11-C12 172° | 0.11 |
| 4 | C1-C2-C3-C4 7°; C7-N8-C9-N10 165°; C9-N10-C11-C12 172° | 0.52 |
| 5 | C1-C2-C3-C4 7°; C7-N8-C9-N10 166°; C9-N10-C11-C12 -179° | 0.53 |

## C=C[C@H]1CC[C@H]2CN(/C=N\c3ccccn3)CC[C@@H]21

| conformer | shape | relative energy (kcal/mol) |
| --- | --- | --- |
| 1 | C1-C2-C3-C4 125°; C7-N8-C9-N10 -169°; C9-N10-C11-C12 -130° | 0.00 |
| 2 | C1-C2-C3-C4 125°; C7-N8-C9-N10 6°; C9-N10-C11-C12 -138° | 0.07 |
| 3 | C1-C2-C3-C4 126°; C7-N8-C9-N10 6°; C9-N10-C11-C12 -138° | 0.09 |
| 4 | C1-C2-C3-C4 124°; C7-N8-C9-N10 162°; C9-N10-C11-C12 136° | 0.31 |
| 5 | C1-C2-C3-C4 -115°; C7-N8-C9-N10 -1°; C9-N10-C11-C12 129° | 0.85 |